Computed conformers (isolated molecules, atoms numbered as in the SMILES, hydrogens last, machine-learned potential, ±0.1 kcal/mol)

C[Si](C)(C)[C@H](N)C(=O)c1cc(C(O)O)cc(N)c1[N+](=O)[O-]

| conformer | shape | energy above the lowest (kcal/mol) |
| --- | --- | --- |
| 1 | C1-Si2-C5-N6 56°; Si2-C5-N6-H32 167°; Si2-C5-C7-O8 86°; C5-C7-C9-C10 117°; C10-C11-C12-O13 -52°; hydrogen bond N17-H···O20 1.93 Å | 0.00 |
| 2 | C1-Si2-C5-N6 176°; Si2-C5-N6-H32 168°; Si2-C5-C7-O8 84°; C5-C7-C9-C10 120°; C10-C11-C12-O13 164°; hydrogen bond N17-H···O21 1.97 Å | 0.15 |
| 3 | C1-Si2-C5-N6 54°; Si2-C5-N6-H32 168°; Si2-C5-C7-O8 108°; C5-C7-C9-C10 -48°; C10-C11-C12-O13 145°; hydrogen bond N17-H···O20 2.05 Å | 0.43 |
| 4 | C1-Si2-C5-N6 -179°; Si2-C5-N6-H32 -99°; Si2-C5-C7-O8 103°; C5-C7-C9-C10 -46°; C10-C11-C12-O13 -10°; hydrogen bond N6-H···O8 2.17 Å; hydrogen bond N17-H···O20 2.06 Å | 1.65 |
| 5 | C1-Si2-C5-N6 39°; Si2-C5-N6-H32 175°; Si2-C5-C7-O8 -74°; C5-C7-C9-C10 -82°; C10-C11-C12-O13 -120°; hydrogen bond N17-H···O20 1.95 Å | 2.30 |

CN(C)[C@H]1NCCc2c(/C=N/O)c[nH]c21

| conformer | shape | energy above the lowest (kcal/mol) |
| --- | --- | --- |
| 1 | C1-N2-C4-N5 -58°; C8-C9-C10-N11 -3°; C10-N11-O12-H29 179° | 0.00 |
| 2 | C1-N2-C4-N5 -58°; C8-C9-C10-N11 -175°; C10-N11-O12-H29 -179° | 1.36 |
| 3 | C1-N2-C4-N5 160°; C8-C9-C10-N11 2°; C10-N11-O12-H29 -180° | 2.72 |
| 4 | C1-N2-C4-N5 -170°; C8-C9-C10-N11 -1°; C10-N11-O12-H29 -180° | 2.93 |

Cc1c(/C=N/O)cnc2c1N[C@H](F)C2

| conformer | shape | energy above the lowest (kcal/mol) |
| --- | --- | --- |
| 1 | C2-C3-C4-N5 3°; C4-N5-O6-H19 -180° | 0.00 |
| 2 | C2-C3-C4-N5 179°; C4-N5-O6-H19 180° | 1.24 |
| 3 | C2-C3-C4-N5 -175°; C4-N5-O6-H19 -179° | 3.14 |

O/N=C(\Cc1ccccc1)c1ccc(Cl)cc1

| conformer | shape | energy above the lowest (kcal/mol) |
| --- | --- | --- |
| 1 | H18-O1-N2-C3 178°; N2-C3-C4-C5 98°; C3-C4-C5-C6 -42°; N2-C3-C11-C12 18° | 0.00 |
| 2 | H18-O1-N2-C3 -178°; N2-C3-C4-C5 -97°; C3-C4-C5-C6 -142°; N2-C3-C11-C12 -17° | 0.00 |
| 3 | H18-O1-N2-C3 -179°; N2-C3-C4-C5 -98°; C3-C4-C5-C6 -139°; N2-C3-C11-C12 -14° | 0.01 |